## Enthalpies of isomers, calculated (gas phase, 298.15 K)

### C4H7F2NO2S (±0.2 kcal/mol)

isomer: relative enthalpy (kcal/mol)
CS(=O)(=O)[N@@]1C[C@@H]1C(F)F: 0.0
CS(=O)(=O)[N@@]1C[C@H]1C(F)F: 3.1

### C16H21N3O5 (±0.3 kcal/mol)

CC(=O)c1ncccc1C(=O)[C@@H]1CCN[C@@H]2[C@H](NO)CCO[C@@]21O: 0.0
CC(=O)c1ncccc1C(=O)[C@@H]1CCN[C@@H]2[C@@H](NO)CCO[C@@]21O: 2.6
CC(=O)c1ncccc1C(=O)[C@@H]1CCN[C@H]2[C@@H](NO)CCO[C@@]12O: 4.1
CC(=O)c1ncccc1C(=O)[C@@H]1CCN[C@@H]2[C@H](NO)CCO[C@]21O: 4.2

### C12H16O (±0.6 kcal/mol)

CC(C)c1cccc(/C=C/CO)c1: 0.0
CCC/C=C/c1cccc(CO)c1: 1.5

### C10H13Cl2NO4 (±0.3 kcal/mol)

O=CC[C@@H](CCl)O[C@@]1(C(=O)/C=N/O)CC[C@H]1Cl: 0.0
O=CC[C@@H](CCl)O[C@@]1(C(=O)/C=N/O)CC[C@@H]1Cl: 1.4
O=CC[C@@H](CCl)O[C@@]1(C(=O)/C=N\O)CC[C@@H]1Cl: 3.3
O=CC[C@@H](CCl)O[C@@]1(C(=O)/C=N\O)CC[C@H]1Cl: 3.7

### C6H3ClF3NO2 (±0.6 kcal/mol)

NC(=O)c1cc(C(F)(F)F)c(Cl)o1: 0.0
FC(F)(F)O[C@@]1(Cl)Cc2ncoc21: 57.1

### C8H8F3N (±0.2 kcal/mol)

N#CC/C=C/[C@@H]1C[C@H]1C(F)(F)F: 0.0
N#CC/C=C\[C@@H]1C[C@H]1C(F)(F)F: 0.9
N#CC/C=C/[C@@H]1C[C@@H]1C(F)(F)F: 1.2
N#CC/C=C\[C@@H]1C[C@@H]1C(F)(F)F: 2.8

### C8H14OSi (±0.5 kcal/mol)

Cc1cocc1[Si](C)(C)C: 0.0
Cc1coc([Si](C)(C)C)c1: 0.5
CC(C)(C)c1ccc([SiH3])o1: 26.0
C=C/C=C(/C(=O)[SiH3])C(C)C: 50.1
C#C[C@@H]1C[C@@]1(O)[Si](C)(C)C: 52.3

### C8H7N (±0.19 kcal/mol)

N#C[C@@H]1[C@H]2C=CC=C[C@@H]12: 0.0
N#C[C@H]1[C@H]2C=CC=C[C@@H]12: 0.5